Proton affinities of NC1CNC(=O)C1 (computed, gas phase, 298.15 K, ±0.4 kcal/mol):

ion formed: atom; proton affinity (kcal/mol)
NC1CNC(=[OH+])C1: O; 215.3
[NH3+]C1CNC(=O)C1: N; 212.6